Bonds broken and formed, calculated (gas phase, 298.15 K, bond dissociation enthalpies in kJ/mol, ±2 kJ/mol):

N#CC=C[N+](=O)[O-] + OO -> N#CO + O=[N+]([O-])C=CO; broken C-C in N#CC=C[N+](=O)[O-] 542.5, O-O in OO 209.5; formed C-O in N#CO 491.9, C-O in O=[N+]([O-])C=CO 496.9; ΔH 752.0 - 988.8 = -236.8 kJ/mol

N#CC=Cc1ccco1 + CCl -> Cc1ccco1 + N#CC=CCl; broken C-C in N#CC=Cc1ccco1 545.0, C-Cl in CCl 349.7; formed C-C in Cc1ccco1 472.5, C-Cl in N#CC=CCl 400.9; ΔH 894.7 - 873.4 = 21.3 kJ/mol

N#CCC=CC(F)(F)F + OO -> N#CCC=CO + OC(F)(F)F; broken C-C in N#CCC=CC(F)(F)F 459.2, O-O in OO 209.5; formed C-O in N#CCC=CO 460.5, C-O in OC(F)(F)F 479.6; ΔH 668.7 - 940.1 = -271.4 kJ/mol